Geometry and vibrations, computed (isolated molecules, Å, at the energy minimum)

O=S(=O)(Nc1cnc[nH]1)[C@]12CCC[C@H]1C[C@@H](CCO)C2, C13H21N3O3S:

41
O=S(=O)(Nc1cnc[nH]1)[C@]12CCC[C@H]1C[C@@H](CCO)C2 C13H21N3O3S
O 2.08 -0.37 1.60
S 1.02 -1.22 1.13
O 1.32 -2.53 0.64
N -0.01 -1.35 2.41
C -0.95 -2.38 2.52
C -2.26 -2.36 2.90
N -2.78 -3.63 2.88
C -1.80 -4.40 2.47
N -0.66 -3.70 2.26
C 0.08 -0.37 -0.12
C -1.18 -1.18 -0.51
C -1.27 -0.97 -2.03
C 0.19 -1.08 -2.47
C 0.95 -0.27 -1.42
C 1.04 1.23 -1.71
C 0.88 1.92 -0.35
C 0.53 3.40 -0.43
C 1.62 4.24 -1.06
O 1.28 5.61 -1.14
C -0.20 1.07 0.31
H 0.44 -1.02 3.26
H -2.84 -1.50 3.19
H -1.86 -5.46 2.31
H 0.21 -4.02 1.85
H -1.03 -2.24 -0.31
H -2.06 -0.85 0.03
H -1.66 0.02 -2.25
H -1.92 -1.70 -2.51
H 0.37 -0.71 -3.48
H 0.51 -2.13 -2.43
H 1.96 -0.67 -1.25
H 0.21 1.53 -2.35
H 1.96 1.49 -2.23
H 1.81 1.79 0.21
H -0.39 3.53 -1.00
H 0.33 3.77 0.58
H 2.56 4.10 -0.51
H 1.80 3.92 -2.08
H 1.14 5.94 -0.25
H -0.25 1.19 1.39
H -1.18 1.36 -0.09

Vibrational wavenumbers, cm⁻¹: 25, 37, 51, 57, 84, 98, 104, 136, 143, 171, 206, 213, 262, 264, 282, 295, 314, 317, 342, 347, 387, 412, 430, 444, 477, 564, 570, 584, 593, 605, 629, 659, 688, 742, 777, 787, 835, 837, 850, 856, 871, 898, 903, 929, 930, 940, 962, 973, 1001, 1015, 1036, 1043, 1065, 1084, 1090, 1096, 1104, 1114, 1131, 1143, 1159, 1166, 1171, 1193, 1221, 1249, 1263, 1264, 1278, 1283, 1285, 1293, 1317, 1325, 1331, 1334, 1344, 1352, 1361, 1367, 1374, 1387, 1395, 1404, 1408, 1434, 1448, 1486, 1486, 1492, 1494, 1503, 1509, 1513, 1524, 1626, 3008, 3012, 3012, 3026, 3042, 3044, 3051, 3061, 3062, 3080, 3099, 3102, 3104, 3106, 3110, 3119, 3260, 3264, 3575, 3630, 3844
Zero-point energy: 217.9 kcal/mol
Entropy at 298.15 K (vibrations below 60 cm^-1 counted as 60): 590.0 J/(mol K)
Rotational constants (GHz): 0.644, 0.172, 0.164

O=S(=O)(Nc1cnc[nH]1)[C@]12CCC[C@@H]1C[C@@H](CCO)C2, C13H21N3O3S:

41
O=S(=O)(Nc1cnc[nH]1)[C@]12CCC[C@@H]1C[C@@H](CCO)C2 C13H21N3O3S
O -0.19 1.30 -2.16
S 0.25 1.55 -0.83
O 1.36 2.41 -0.57
N -1.04 2.28 -0.10
C -0.99 2.85 1.17
C -1.77 2.71 2.28
N -1.32 3.55 3.28
C -0.27 4.15 2.78
N -0.04 3.78 1.49
C 0.49 -0.02 0.04
C 1.09 0.27 1.42
C 2.63 0.36 1.17
C 2.89 -0.19 -0.26
C 1.59 -0.90 -0.56
C 1.04 -1.40 -1.89
C -0.48 -1.60 -1.58
C -0.88 -3.07 -1.58
C -2.37 -3.33 -1.53
O -2.88 -2.87 -0.28
C -0.74 -0.90 -0.20
H -1.94 1.93 -0.40
H -2.63 2.08 2.41
H 0.35 4.86 3.30
H 0.74 4.03 0.90
H 0.85 -0.58 2.06
H 0.70 1.16 1.91
H 2.98 1.38 1.26
H 3.16 -0.24 1.92
H 3.75 -0.86 -0.29
H 3.07 0.62 -0.96
H 1.56 -1.77 0.11
H 1.18 -0.67 -2.68
H 1.51 -2.34 -2.19
H -1.06 -1.09 -2.35
H -0.51 -3.53 -2.51
H -0.39 -3.60 -0.76
H -2.86 -2.80 -2.35
H -2.56 -4.40 -1.65
H -3.81 -3.11 -0.23
H -0.78 -1.64 0.60
H -1.69 -0.38 -0.18

Vibrational wavenumbers, cm⁻¹: 17, 41, 46, 63, 73, 112, 140, 158, 176, 194, 216, 226, 251, 264, 280, 295, 311, 323, 366, 373, 394, 407, 417, 461, 483, 531, 563, 585, 616, 627, 661, 680, 682, 695, 763, 769, 797, 818, 827, 829, 860, 885, 890, 906, 932, 937, 960, 973, 998, 1003, 1033, 1035, 1044, 1076, 1111, 1112, 1121, 1137, 1142, 1163, 1167, 1172, 1175, 1200, 1217, 1232, 1259, 1260, 1261, 1275, 1284, 1290, 1296, 1312, 1318, 1329, 1335, 1338, 1340, 1362, 1371, 1399, 1405, 1409, 1420, 1459, 1470, 1476, 1486, 1490, 1503, 1508, 1520, 1526, 1528, 1631, 2961, 3001, 3019, 3047, 3056, 3062, 3063, 3066, 3069, 3076, 3079, 3115, 3118, 3122, 3126, 3138, 3258, 3266, 3619, 3637, 3853
Zero-point energy: 218.2 kcal/mol
Entropy at 298.15 K (vibrations below 60 cm^-1 counted as 60): 581.4 J/(mol K)
Rotational constants (GHz): 0.503, 0.229, 0.195

C=C(C)/C=C\[C@H](C=O)[S@](C)=O, C8H12O2S:

23
C=C(C)/C=C\[C@H](C=O)[S@](C)=O C8H12O2S
C -2.01 -2.27 -1.48
C -1.28 -1.56 -0.59
C -0.52 -2.26 0.49
C -1.29 -0.11 -0.73
C -0.64 0.86 -0.06
C 0.34 0.75 1.05
C 0.34 1.93 1.99
O 0.04 3.05 1.65
S 2.12 0.64 0.46
C 2.03 1.92 -0.80
O 2.25 -0.64 -0.26
H -2.05 -3.35 -1.43
H -2.57 -1.78 -2.26
H -0.67 -3.34 0.41
H -0.87 -1.95 1.48
H 0.54 -2.05 0.42
H -1.94 0.25 -1.52
H -0.84 1.88 -0.36
H 0.27 -0.17 1.62
H 0.67 1.72 3.02
H 1.68 2.85 -0.35
H 1.36 1.58 -1.58
H 3.04 2.04 -1.18

Vibrational wavenumbers, cm⁻¹: 45, 59, 72, 105, 148, 176, 203, 215, 243, 300, 305, 307, 320, 361, 426, 444, 508, 605, 639, 697, 719, 751, 801, 828, 918, 948, 950, 965, 994, 1009, 1016, 1046, 1077, 1118, 1122, 1175, 1272, 1318, 1332, 1350, 1406, 1418, 1438, 1455, 1470, 1474, 1498, 1524, 1648, 1686, 1766, 2960, 3030, 3048, 3104, 3127, 3131, 3141, 3147, 3158, 3162, 3178, 3238
Zero-point energy: 115.9 kcal/mol
Entropy at 298.15 K (vibrations below 60 cm^-1 counted as 60): 467.7 J/(mol K)
Rotational constants (GHz): 1.381, 0.655, 0.549

CN1[C@H](Cl)C[C@H]1C(F)(F)F, C5H7ClF3N:

17
CN1[C@H](Cl)C[C@H]1C(F)(F)F C5H7ClF3N
C -1.52 0.60 1.12
N -0.44 0.58 0.17
C -0.65 0.64 -1.25
Cl -2.13 -0.27 -1.83
C 0.61 -0.20 -1.46
C 0.44 -0.58 0.02
C 1.67 -0.53 0.90
F 1.34 -0.57 2.19
F 2.45 -1.59 0.65
F 2.40 0.56 0.71
H -2.20 -0.25 0.99
H -1.11 0.59 2.13
H -2.09 1.52 0.99
H -0.76 1.63 -1.68
H 0.54 -1.00 -2.19
H 1.49 0.41 -1.64
H -0.05 -1.54 0.18

Vibrational wavenumbers, cm⁻¹: 60, 74, 132, 172, 203, 212, 265, 328, 365, 433, 487, 531, 572, 624, 658, 728, 801, 942, 971, 1006, 1027, 1045, 1143, 1154, 1188, 1200, 1234, 1248, 1261, 1277, 1311, 1324, 1347, 1439, 1458, 1486, 1499, 1513, 3015, 3036, 3106, 3113, 3142, 3146, 3191
Zero-point energy: 77.9 kcal/mol
Entropy at 298.15 K (vibrations below 60 cm^-1 counted as 60): 411.5 J/(mol K)
Rotational constants (GHz): 2.249, 0.680, 0.611

O=S(=O)(c1nc[nH]n1)[C@]12CCN[C@]1(/C=N\c1nnsn1)CNCS2, C10H13N9O2S3:

37
O=S(=O)(c1nc[nH]n1)[C@]12CCN[C@]1(/C=N\c1nnsn1)CNCS2 C10H13N9O2S3
O 1.38 2.23 0.27
S 0.19 1.71 0.88
O -1.06 2.36 0.63
C 0.44 1.74 2.63
N -0.52 2.16 3.50
C 0.10 2.05 4.66
N 1.35 1.60 4.48
N 1.59 1.40 3.17
C 0.06 -0.10 0.53
C 1.50 -0.64 0.54
C 2.00 -0.34 -0.90
N 0.82 0.09 -1.70
C -0.32 -0.38 -0.95
C -0.38 -1.91 -1.13
N -0.12 -2.56 -2.18
C 0.26 -1.94 -3.36
N 1.56 -2.08 -3.79
N 1.73 -1.53 -4.94
S 0.29 -0.91 -5.47
N -0.59 -1.35 -4.17
C -1.70 0.17 -1.36
N -2.77 -0.39 -0.53
C -2.66 -0.18 0.88
S -1.10 -0.81 1.71
H -0.31 2.30 5.62
H 2.07 1.42 5.15
H 2.12 -0.18 1.31
H 1.46 -1.71 0.73
H 2.74 0.45 -0.91
H 2.43 -1.23 -1.35
H 0.80 1.10 -1.76
H -0.70 -2.49 -0.27
H -1.71 1.25 -1.27
H -1.89 -0.10 -2.40
H -2.92 -1.37 -0.75
H -3.45 -0.70 1.40
H -2.71 0.88 1.10

Vibrational wavenumbers, cm⁻¹: 28, 48, 50, 59, 72, 82, 116, 126, 148, 184, 192, 206, 218, 252, 256, 273, 285, 294, 333, 349, 360, 365, 400, 415, 430, 455, 488, 542, 556, 574, 584, 584, 606, 629, 652, 655, 681, 695, 712, 744, 747, 770, 811, 826, 832, 866, 870, 877, 900, 907, 938, 945, 973, 978, 1000, 1000, 1023, 1033, 1078, 1103, 1111, 1121, 1164, 1164, 1178, 1180, 1197, 1199, 1238, 1264, 1280, 1289, 1306, 1310, 1324, 1333, 1355, 1359, 1376, 1385, 1396, 1407, 1453, 1474, 1476, 1497, 1502, 1503, 1519, 1520, 1527, 1728, 3062, 3077, 3086, 3096, 3133, 3142, 3146, 3154, 3168, 3274, 3523, 3547, 3661
Zero-point energy: 169.2 kcal/mol
Entropy at 298.15 K (vibrations below 60 cm^-1 counted as 60): 617.7 J/(mol K)
Rotational constants (GHz): 0.504, 0.127, 0.119

O=S(=O)(c1nc[nH]n1)[C@]12CCN[C@@]1(/C=N/c1nnsn1)CNCS2, C10H13N9O2S3:

37
O=S(=O)(c1nc[nH]n1)[C@]12CCN[C@@]1(/C=N/c1nnsn1)CNCS2 C10H13N9O2S3
O 0.53 2.10 -0.49
S 1.20 0.84 -0.62
O 2.34 0.54 0.20
C 1.70 0.66 -2.31
N 0.83 0.80 -3.34
C 1.61 0.63 -4.38
N 2.88 0.41 -3.97
N 2.95 0.42 -2.63
C -0.01 -0.49 -0.40
C -1.34 -0.20 -1.11
C -2.37 -0.99 -0.28
N -1.70 -1.42 0.97
C -0.48 -0.65 1.10
C -0.75 0.71 1.69
N -1.93 1.16 1.79
C -2.07 2.40 2.40
N -1.23 2.81 3.41
N -1.55 3.98 3.85
S -2.87 4.53 3.00
N -3.04 3.23 2.06
C 0.53 -1.34 2.04
N 1.05 -2.62 1.60
C 1.73 -2.55 0.34
S 0.66 -2.04 -1.06
H 1.32 0.66 -5.42
H 3.71 0.25 -4.52
H -1.31 -0.49 -2.15
H -1.54 0.87 -1.06
H -3.22 -0.36 -0.03
H -2.73 -1.87 -0.81
H -1.43 -2.39 0.85
H 0.12 1.28 2.03
H 0.03 -1.49 3.00
H 1.37 -0.67 2.19
H 0.35 -3.34 1.60
H 2.55 -1.84 0.41
H 2.11 -3.53 0.05

Vibrational wavenumbers, cm⁻¹: 24, 36, 36, 51, 60, 76, 100, 124, 143, 159, 172, 178, 199, 219, 254, 258, 277, 288, 320, 325, 340, 358, 372, 391, 427, 470, 478, 524, 558, 567, 588, 589, 622, 645, 657, 672, 682, 697, 730, 742, 759, 779, 792, 820, 846, 853, 877, 881, 902, 922, 935, 959, 978, 983, 997, 1018, 1034, 1055, 1091, 1105, 1108, 1109, 1147, 1168, 1179, 1184, 1195, 1226, 1254, 1258, 1288, 1291, 1309, 1327, 1331, 1343, 1361, 1375, 1377, 1388, 1409, 1418, 1469, 1476, 1476, 1486, 1494, 1502, 1512, 1516, 1530, 1697, 3063, 3079, 3081, 3086, 3088, 3119, 3127, 3144, 3148, 3273, 3523, 3538, 3665
Zero-point energy: 168.9 kcal/mol
Entropy at 298.15 K (vibrations below 60 cm^-1 counted as 60): 630.0 J/(mol K)
Rotational constants (GHz): 0.343, 0.136, 0.116